**Reaction enthalpies from bond strengths, calculated (gas phase, 298.15 K, bond dissociation enthalpies in kcal/mol, ±0.5 kcal/mol)**

CC(=O)Oc1c[nH]cn1 + Br (hydrogen bromide) → CC(=O)Oc1c[nH]c(Br)n1 + [H][H] (hydrogen); broken C-H in CC(=O)Oc1c[nH]cn1 117.6, Br-H in Br (hydrogen bromide) 87.2; formed C-Br in CC(=O)Oc1c[nH]c(Br)n1 84.2, H-H in [H][H] (hydrogen) 104.1; ΔH 204.8 - 188.3 = 16.5 kcal/mol

CC(=O)Oc1nc(Br)c[nH]1 + Cl (hydrogen chloride) → CCl (chloromethane) + O=COc1nc(Br)c[nH]1; broken C-C in CC(=O)Oc1nc(Br)c[nH]1 97.2, Cl-H in Cl (hydrogen chloride) 103.0; formed C-Cl in CCl (chloromethane) 83.6, C-H in O=COc1nc(Br)c[nH]1 100.7; ΔH 200.2 - 184.3 = 15.9 kcal/mol

CC(=O)Oc1nc(C(=O)O)c[nH]1 + OO (hydrogen peroxide) → O=C(O)O + CC(=O)Oc1nc(O)c[nH]1; broken C-C in CC(=O)Oc1nc(C(=O)O)c[nH]1 113.4, O-O in OO (hydrogen peroxide) 50.1; formed C-O in O=C(O)O 111.2, C-O in CC(=O)Oc1nc(O)c[nH]1 117.3; ΔH 163.5 - 228.5 = -65.0 kcal/mol